**Enthalpies of homolysis (computed, isolated molecules, 298.15 K, machine-learned potential, ±0.5 kcal/mol)**

CC(CC1CC1)C(=O)O

bond: radicals formed, enthalpy of homolysis (kcal/mol)
C-C: [CH3] (methyl radical) + O=C(O)[CH]CC1CC1, 83.1
C-C: C[CH]C(=O)O + [CH2]C1CC1, 79.4
C-C: [CH2]C(C)C(=O)O + [CH]1CC1, 99.3
C-C: C[CH]CC1CC1 + O=[C]O, 91.7
C-O: CC([C]=O)CC1CC1 + [OH] (hydroxyl radical), 109.1
C-H: [CH2]C(CC1CC1)C(=O)O + [H] (hydrogen atom), 102.3
C-H: C[C](CC1CC1)C(=O)O + [H] (hydrogen atom), 90.7
C-H: CC([CH]C1CC1)C(=O)O + [H] (hydrogen atom), 97.9
C-H: CC(C[C]1CC1)C(=O)O + [H] (hydrogen atom), 106.1
C-H: CC(CC1[CH]C1)C(=O)O + [H] (hydrogen atom), 109.0
O-H: CC(CC1CC1)C([O])=O + [H] (hydrogen atom), 109.1

O=CC1CCC(F)C1

C-C: [CH]=O (formyl radical) + FC1C[CH]CC1, 81.2
C-F: O=CC1C[CH]CC1 + [F] (fluorine atom), 113.6
C-H: O=[C]C1CCC(F)C1 + [H] (hydrogen atom), 89.7
C-H: O=C[C]1CCC(F)C1 + [H] (hydrogen atom), 86.9
C-H: O=CC1[CH]CC(F)C1 + [H] (hydrogen atom), 97.9
C-H: O=CC1C[CH]C(F)C1 + [H] (hydrogen atom), 98.9
C-H: O=CC1CC[C](F)C1 + [H] (hydrogen atom), 99.7
C-H: O=CC1[CH]C(F)CC1 + [H] (hydrogen atom), 99.2

CC(C)C1CNC1=O

C-C: [CH3] (methyl radical) + C[CH]C1CNC1=O, 88.0
C-C: C[CH]C (isopropyl radical) + O=C1[CH]CN1, 89.8
C-H: [CH2]C(C)C1CNC1=O + [H] (hydrogen atom), 102.1
C-H: C[C](C)C1CNC1=O + [H] (hydrogen atom), 96.6
C-H: CC(C)[C]1CNC1=O + [H] (hydrogen atom), 98.1
C-H: CC(C)C1[CH]NC1=O + [H] (hydrogen atom), 98.0
N-H: CC(C)C1C[N]C1=O + [H] (hydrogen atom), 108.1

CS(=O)(=O)CC1CCC1

C-S: [CH3] (methyl radical) + O=[S](=O)CC1CCC1, 71.3
C-S: C[S](=O)=O + [CH2]C1CCC1, 71.6
C-C: [CH2]S(C)(=O)=O + [CH]1CCC1, 94.0
C-H: [CH2]S(=O)(=O)CC1CCC1 + [H] (hydrogen atom), 104.5
C-H: CS(=O)(=O)[CH]C1CCC1 + [H] (hydrogen atom), 99.7
C-H: CS(=O)(=O)C[C]1CCC1 + [H] (hydrogen atom), 96.8
C-H: CS(=O)(=O)CC1[CH]CC1 + [H] (hydrogen atom), 100.7
C-H: CS(=O)(=O)CC1C[CH]C1 + [H] (hydrogen atom), 100.4

NCC(=O)C=CC(=O)O

C-N: [NH2] (amino radical) + [CH2]C(=O)C=CC(=O)O, 79.7
C-C: [CH2]N + O=[C]C=CC(=O)O, 67.1
C-C: NC[C]=O + [CH]=CC(=O)O, 95.2
C-C: [CH]=CC(=O)CN + O=[C]O, 102.4
C-O: NCC(=O)C=C[C]=O + [OH] (hydroxyl radical), 109.6
N-H: [NH]CC(=O)C=CC(=O)O + [H] (hydrogen atom), 100.7
C-H: N[CH]C(=O)C=CC(=O)O + [H] (hydrogen atom), 72.5
C-H: NCC(=O)[C]=CC(=O)O + [H] (hydrogen atom), 109.1
C-H: NCC(=O)C=[C]C(=O)O + [H] (hydrogen atom), 112.2
O-H: NCC(=O)C=CC([O])=O + [H] (hydrogen atom), 110.4